Calculated enthalpies of isomers (isolated molecules, 298.15 K)

C9H16S (±0.02 eV)

| isomer | ΔH relative to the lowest isomer listed (eV) |
| --- | --- |
| C[C@H]1SC[C@H]2CCCC[C@@H]21 | 0.000 |
| C1CC[C@H]2CCC[C@H]2SC1 | 0.401 |
| C=C(C)[C@@H]1CC[C@@H](S)CC1 | 0.693 |
| S[C@H]1CCCC[C@@H]1C1CC1 | 1.068 |
| CSCC#CCC(C)(C)C | 1.974 |

C5H11BClNO3 (±0.009 eV)

| isomer | ΔH relative to the lowest isomer listed (eV) |
| --- | --- |
| N[C@H]1[C@H](C[C@@H](O)Cl)[C@H]1B(O)O | 0.000 |
| N[C@H]1[C@H](C[C@H](O)Cl)[C@H]1B(O)O | 0.003 |
| N[C@H]1[C@@H](C[C@H](O)Cl)[C@H]1B(O)O | 0.067 |
| N[C@H]1[C@H](C[C@@H](O)Cl)[C@@H]1B(O)O | 0.186 |

C14H21F2NO2S (±0.04 eV)

| isomer | ΔH relative to the lowest isomer listed (eV) |
| --- | --- |
| CSC(F)(F)[C@]1(C)CN[C@H]2CC[C@@H](C(C)=O)[C@@H](C=O)[C@@H]21 | 0.000 |
| CCO[C@H]1C[C@H](C[C@H](C)c2ccco2)N[C@@H](C(F)F)S1 | 0.677 |

C5H4N4O (±0.02 eV)

| isomer | ΔH relative to the lowest isomer listed (eV) |
| --- | --- |
| N#Cc1nccn1/C=N/O | 0.000 |
| N#Cc1nnccc1NO | 0.778 |
| C#CO/N=C/n1ccnn1 | 3.288 |

C7H15ClOSi (±0.02 eV)

| isomer | ΔH relative to the lowest isomer listed (eV) |
| --- | --- |
| CC(=O)[C@H](Cl)C[Si](C)(C)C | 0.000 |
| CC(=O)C[C@H](Cl)[Si](C)(C)C | 0.012 |
| C[Si](C)(C)C[C@H](Cl)CC=O | 0.239 |
| C[Si](C)(C)[C@H](CCl)CC=O | 0.321 |

C10H9NO2 (±0.02 eV)

| isomer | ΔH relative to the lowest isomer listed (eV) |
| --- | --- |
| Cc1cc2cccc(C(=O)O)c2[nH]1 | 0.000 |
| CC(=O)c1cccc2cc(O)[nH]c12 | 0.790 |
| O=Cc1cc2cccc(CO)c2[nH]1 | 1.216 |
| COc1cccc2cc(C=O)[nH]c12 | 1.571 |